## Heats of reaction, computed (gas phase, 298.15 K, machine-learned potential, ±3 kJ/mol)

reaction                                             heat of reaction (kJ/mol)  Gibbs energy of reaction (kJ/mol)
O=C(C=CO)CC(O)CO ⇌ O=C(C=CO)CC1CO1 + O               99                         55
CN=C(C=CO)CCCO + O ⇌ O=C(C=CO)CCCO + CN              1                          -3
O=CCC(O)(O)C=CCF ⇌ O=CCC(=O)C=CCF + O                25                         -24
CC(C)(C=CC(=O)O)CCl + Cl ⇌ CC(C)(C)C=CC(=O)O + ClCl  116                        114
O=C(O)C=CCl + Br ⇌ O=C(O)C=CBr + Cl                  -4                         -4
O=C(O)CC(Cl)C(=O)O ⇌ O=C(O)C=CC(=O)O + Cl            44                         2
O=C(O)CCF ⇌ O=C(O)C=CF + [H][H]                      119                        84
C=CC + O=COCB(O)O ⇌ C=CC(=O)OCB(O)O + C              -40                        -32
CC(Cl)C(=O)OCBr ⇌ C=CC(=O)OCBr + Cl                  54                         10
CCOC(=O)C1CC=CCC1 ⇌ C=CC(=O)OCC + C=CC=C             163                        102
C=CC + C=CC(=O)OCC ⇌ C=CC(=O)OCC(=C)C + C            -19                        -10
C=CC(=O)OC(Cl)C(=O)O + Cl ⇌ C=CC(=O)OCC(=O)O + ClCl  102                        99